Computed geometry and vibrations of O=C(O)C[C@H](F)Cl, C3H4ClFO2 (isolated molecules, Å, at the energy minimum):

Vibrational wavenumbers, cm⁻¹: 43, 83, 152, 275, 360, 413, 506, 536, 625, 675, 821, 909, 915, 1068, 1136, 1167, 1238, 1274, 1333, 1389, 1439, 1458, 1822, 3082, 3138, 3154, 3765
Zero-point energy: 196 kJ/mol
Entropy at 298.15 K (vibrations below 60 cm^-1 counted as 60): 360.5 J/(mol K)
Rotational constants (GHz): 4.910, 1.096, 1.017

11
O=C(O)C[C@H](F)Cl
Cl -1.907 0.501 2.146
F -1.203 1.689 -0.006
C -1.226 0.428 0.511
H 2.292 -0.537 -1.786
H 0.188 -1.064 1.093
H 0.827 0.577 1.088
O 2.038 -0.330 -0.878
C 0.179 -0.115 0.556
C 0.696 -0.368 -0.836
O 0.010 -0.608 -1.793
H -1.893 -0.175 -0.096